**Electron affinities of radicals, computed (isolated molecules, 298.15 K, from a machine-learned potential, ±2 kJ/mol)**

radical,anion,electron affinity (kJ/mol)
[N-]=[N+]=N[CH]C(=O)OCF,[N-]=[N+]=N[CH-]C(=O)OCF,200